## Vibrations (calculated, isolated molecules, harmonic)

### O=S(=O)(NCCO)c1ccccc1O, C8H11NO4S

Harmonic vibrations (cm^-1): 34, 40, 68, 105, 144, 192, 214, 231, 258, 287, 308, 343, 352, 445, 464, 488, 504, 534, 556, 590, 610, 660, 704, 718, 743, 773, 842, 855, 878, 935, 971, 973, 1001, 1051, 1089, 1096, 1113, 1138, 1148, 1170, 1188, 1214, 1249, 1272, 1281, 1308, 1342, 1371, 1392, 1419, 1445, 1464, 1506, 1514, 1516, 1522, 1630, 1658, 3021, 3030, 3081, 3124, 3190, 3199, 3210, 3218, 3546, 3581, 3867
Zero-point energy: 514.3 kJ/mol
Entropy at 298.15 K (vibrations below 60 cm^-1 counted as 60): 478.2 J/(mol K)
Rotational constants (GHz): 0.832, 0.463, 0.424

### N#C[C@@H](N)C(=O)NCO, C4H7N3O2

Harmonic vibrations (cm^-1): 45, 77, 111, 146, 227, 240, 258, 319, 409, 470, 488, 560, 585, 599, 615, 810, 857, 884, 977, 1058, 1095, 1097, 1130, 1203, 1241, 1298, 1319, 1400, 1414, 1445, 1509, 1549, 1672, 1754, 2291, 3072, 3076, 3154, 3512, 3599, 3617, 3802
Zero-point energy: 328.9 kJ/mol
Entropy at 298.15 K (vibrations below 60 cm^-1 counted as 60): 402.1 J/(mol K)
Rotational constants (GHz): 3.544, 0.936, 0.795

### O[C@@H](CS)CBr, C3H7BrOS

Harmonic vibrations (cm^-1): 45, 163, 187, 223, 296, 335, 400, 474, 561, 684, 706, 787, 844, 941, 982, 1085, 1126, 1145, 1221, 1243, 1289, 1325, 1390, 1424, 1462, 1484, 2700, 3071, 3087, 3106, 3147, 3179, 3748
Zero-point energy: 262.3 kJ/mol
Entropy at 298.15 K (vibrations below 60 cm^-1 counted as 60): 369.8 J/(mol K)
Rotational constants (GHz): 2.938, 0.929, 0.775

### C1NC[C@@H]2CCS[C@@H]2N1, C6H12N2S

Harmonic vibrations (cm^-1): 109, 166, 220, 286, 330, 379, 403, 483, 546, 552, 660, 706, 761, 810, 836, 866, 902, 924, 951, 967, 1007, 1022, 1059, 1117, 1126, 1144, 1154, 1172, 1198, 1238, 1266, 1285, 1301, 1313, 1335, 1355, 1365, 1400, 1426, 1469, 1486, 1494, 1504, 1507, 1513, 2941, 2953, 3030, 3052, 3058, 3063, 3076, 3102, 3104, 3126, 3519, 3529
Zero-point energy: 488.5 kJ/mol
Entropy at 298.15 K (vibrations below 60 cm^-1 counted as 60): 363.9 J/(mol K)
Rotational constants (GHz): 2.591, 1.203, 0.946

### C=C[C@@H](C=O)C(=O)OC, C6H8O3

Harmonic vibrations (cm^-1): 25, 58, 89, 140, 158, 165, 254, 274, 313, 386, 438, 494, 638, 740, 776, 911, 934, 950, 1014, 1024, 1055, 1072, 1168, 1186, 1196, 1228, 1261, 1316, 1366, 1406, 1458, 1480, 1497, 1507, 1687, 1775, 1793, 2966, 3070, 3127, 3152, 3154, 3176, 3188, 3247
Zero-point energy: 348.8 kJ/mol
Entropy at 298.15 K (vibrations below 60 cm^-1 counted as 60): 415.6 J/(mol K)
Rotational constants (GHz): 2.213, 1.117, 0.904